Conformers of N#C[C@@H]1CCS[C@@H]2NCN[C@@H]2[C@@H](CC(=O)Nc2ccccc2)C1 (calculated, isolated molecules, atoms numbered as in the SMILES, hydrogens last, ±0.1 kcal/mol)

conformer: shape, relative energy (kcal/mol)
1: C11-C12-C13-C14 64°; C12-C13-C14-O15 92°; C13-C14-N16-C17 173°; C14-N16-C17-C18 -171°; hydrogen bond N16-H···N10 2.09 Å, 0.00
2: C11-C12-C13-C14 63°; C12-C13-C14-O15 -69°; C13-C14-N16-C17 -178°; C14-N16-C17-C18 178°; hydrogen bond N10-H···O15 2.13 Å, 1.80
3: C11-C12-C13-C14 64°; C12-C13-C14-O15 -65°; C13-C14-N16-C17 179°; C14-N16-C17-C18 -179°; hydrogen bond N10-H···O15 2.13 Å, 1.83
4: C11-C12-C13-C14 -68°; C12-C13-C14-O15 129°; C13-C14-N16-C17 172°; C14-N16-C17-C18 25°, 2.77
5: C11-C12-C13-C14 58°; C12-C13-C14-O15 11°; C13-C14-N16-C17 -178°; C14-N16-C17-C18 175°, 2.90